Calculated conformers (isolated molecules, atoms numbered as in the SMILES, hydrogens last, ±0.004 eV)

**CC(C)(C)[C@@H]1CCCC[C@H]([C@H](O)Nc2cnsc2S(N)(=O)=O)C1**

| conformer | shape | ΔE (eV) |
| --- | --- | --- |
| 1 | C1-C2-C5-C6 53°; C9-C10-C11-O12 -65°; C10-C11-O12-H44 -58°; C10-C11-N13-C14 176°; C11-N13-C14-C15 16°; hydrogen bond N13-H···O22 2.08 Å | 0.000 |
| 2 | C1-C2-C5-C6 -165°; C9-C10-C11-O12 -72°; C10-C11-O12-H44 60°; C10-C11-N13-C14 -175°; C11-N13-C14-C15 13°; hydrogen bond N13-H···O21 2.15 Å | 0.042 |
| 3 | C1-C2-C5-C6 74°; C9-C10-C11-O12 54°; C10-C11-O12-H44 -172°; C10-C11-N13-C14 -92°; C11-N13-C14-C15 -40°; hydrogen bond N13-H···O21 2.10 Å | 0.045 |
| 4 | C1-C2-C5-C6 174°; C9-C10-C11-O12 177°; C10-C11-O12-H44 -178°; C10-C11-N13-C14 48°; C11-N13-C14-C15 41°; hydrogen bond N13-H···O22 2.03 Å | 0.057 |
| 5 | C1-C2-C5-C6 -165°; C9-C10-C11-O12 60°; C10-C11-O12-H44 -63°; C10-C11-N13-C14 -175°; C11-N13-C14-C15 -161°; hydrogen bond N20-H···O12 1.97 Å | 0.078 |

**CC(C)(C)[C@@H]1CCCC[C@@H](NC[C@@]23CCCC[C@@H]2CSCO3)C1**

| conformer | shape | ΔE (eV) |
| --- | --- | --- |
| 1 | C1-C2-C5-C6 53°; C9-C10-N11-C12 54°; C10-N11-C12-C13 -164°; N11-C12-C13-C14 73°; C12 on C13 equatorial; O22 on C13 axial; C19 on C18 equatorial; C12 on C13 axial; C14 on C13 equatorial; C17 on C18 axial | 0.000 |
| 2 | C1-C2-C5-C6 170°; C9-C10-N11-C12 -157°; C10-N11-C12-C13 166°; N11-C12-C13-C14 61°; C12 on C13 equatorial; O22 on C13 axial; C19 on C18 equatorial; C12 on C13 axial; C14 on C13 equatorial; C17 on C18 axial | 0.096 |
| 3 | C1-C2-C5-C6 176°; C9-C10-N11-C12 -79°; C10-N11-C12-C13 -167°; N11-C12-C13-C14 174° | 0.119 |
| 4 | C1-C2-C5-C6 -67°; C9-C10-N11-C12 -80°; C10-N11-C12-C13 164°; N11-C12-C13-C14 -65° | 0.130 |
| 5 | C1-C2-C5-C6 -178°; C9-C10-N11-C12 -167°; C10-N11-C12-C13 163°; N11-C12-C13-C14 56° | 0.141 |

**CC(C)(C)[C@@H]1CCCC[C@@H](NC[C@@]23CCCC[C@H]2CSCO3)C1**

| conformer | shape | ΔE (eV) |
| --- | --- | --- |
| 1 | C1-C2-C5-C6 54°; C9-C10-N11-C12 -171°; C10-N11-C12-C13 167°; N11-C12-C13-C14 61°; C12 on C13 axial; O22 on C13 equatorial; C19 on C18 equatorial; C12 on C13 axial; C14 on C13 equatorial; C17 on C18 equatorial | 0.000 |
| 2 | C1-C2-C5-C6 -67°; C9-C10-N11-C12 -69°; C10-N11-C12-C13 175°; N11-C12-C13-C14 58°; C12 on C13 axial; O22 on C13 equatorial; C19 on C18 equatorial; C12 on C13 axial; C14 on C13 equatorial; C17 on C18 equatorial | 0.025 |
| 3 | C1-C2-C5-C6 55°; C9-C10-N11-C12 -64°; C10-N11-C12-C13 -161°; N11-C12-C13-C14 -167°; C12 on C13 axial; O22 on C13 equatorial; C19 on C18 equatorial; C12 on C13 axial; C14 on C13 equatorial; C17 on C18 equatorial | 0.207 |
| 4 | C1-C2-C5-C6 175°; C9-C10-N11-C12 -168°; C10-N11-C12-C13 180°; N11-C12-C13-C14 -163°; C12 on C13 axial; O22 on C13 equatorial; C19 on C18 equatorial; C12 on C13 axial; C14 on C13 equatorial; C17 on C18 equatorial | 0.209 |
| 5 | C1-C2-C5-C6 75°; C9-C10-N11-C12 -65°; C10-N11-C12-C13 -176°; N11-C12-C13-C14 55° | 0.327 |

**CC(C)(C)[C@@H]1CCCC[C@H](S(=O)(=O)c2ccccc2/C=N\O)CC1**

| conformer | shape | ΔE (eV) |
| --- | --- | --- |
| 1 | C1-C2-C5-C6 178°; C9-C10-S11-O12 175°; C10-S11-C14-C15 -112°; C18-C19-C20-N21 55°; C20-N21-O22-H49 179° | 0.000 |
| 2 | C1-C2-C5-C6 -56°; C9-C10-S11-O12 -72°; C10-S11-C14-C15 111°; C18-C19-C20-N21 -57°; C20-N21-O22-H49 -179° | 0.074 |
| 3 | C1-C2-C5-C6 56°; C9-C10-S11-O12 171°; C10-S11-C14-C15 80°; C18-C19-C20-N21 43°; C20-N21-O22-H49 175° | 0.118 |
| 4 | C1-C2-C5-C6 58°; C9-C10-S11-O12 -69°; C10-S11-C14-C15 -111°; C18-C19-C20-N21 54°; C20-N21-O22-H49 178° | 0.148 |
| 5 | C1-C2-C5-C6 -40°; C9-C10-S11-O12 -76°; C10-S11-C14-C15 110°; C18-C19-C20-N21 -61°; C20-N21-O22-H49 -179° | 0.155 |

**CC(C)(C)[C@@H]1CCCC[C@H](S(C)(=O)=O)C1**

| conformer | shape | ΔE (eV) |
| --- | --- | --- |
| 1 | C1-C2-C5-C6 74°; C9-C10-S11-C12 -71° | 0.000 |
| 2 | C1-C2-C5-C6 -166°; C9-C10-S11-C12 57° | 0.000 |
| 3 | C1-C2-C5-C6 73°; C9-C10-S11-C12 167° | 0.016 |
| 4 | C1-C2-C5-C6 53°; C9-C10-S11-C12 -62° | 0.036 |
| 5 | C1-C2-C5-C6 175°; C9-C10-S11-C12 63° | 0.042 |

**CC(C)(C)[C@@H]1CCCC[C@H]1NO**

| conformer | shape | ΔE (eV) |
| --- | --- | --- |
| 1 | C1-C2-C5-C6 79°; C9-C10-N11-O12 57°; C10-N11-O12-H33 119°; C2 on C5 equatorial; N11 on C10 equatorial | 0.000 |
| 2 | C1-C2-C5-C6 -153°; C9-C10-N11-O12 -69°; C10-N11-O12-H33 125°; C2 on C5 equatorial; N11 on C10 equatorial | 0.066 |
| 3 | C1-C2-C5-C6 71°; C9-C10-N11-O12 -51°; C10-N11-O12-H33 -125° | 0.119 |
| 4 | C1-C2-C5-C6 -46°; C9-C10-N11-O12 -144°; C10-N11-O12-H33 122°; C2 on C5 equatorial; N11 on C10 equatorial | 0.138 |
| 5 | C1-C2-C5-C6 175°; C9-C10-N11-O12 56°; C10-N11-O12-H33 129° | 0.238 |